# Conformers (calculated, isolated molecules, atoms numbered as in the SMILES, hydrogens last, ±0.1 kcal/mol)

## CO[C@H]1C=C[C@@H](P(C)C)C=C1

conformer: shape | energy above the lowest (kcal/mol)
1: C1-O2-C3-C4 -64°; C5-C6-P7-C8 48° | 0.00
2: C1-O2-C3-C4 -63°; C5-C6-P7-C8 -68° | 0.36
3: C1-O2-C3-C4 71°; C5-C6-P7-C8 50° | 0.36
4: C1-O2-C3-C4 164°; C5-C6-P7-C8 50° | 0.37
5: C1-O2-C3-C4 163°; C5-C6-P7-C8 -69° | 2.31

## CC[C@@H]1CC[C@H](F)C1=O

conformer: shape; energy above the lowest (kcal/mol)
1: C1-C2-C3-C4 60°; 0.00
2: C1-C2-C3-C4 -74°; 0.02
3: C1-C2-C3-C4 55°; 0.22

## O=S(=O)(Nc1nn[nH]n1)[C@@H]1CCCOC1

conformer: shape | energy above the lowest (kcal/mol)
1: O1-S2-N4-C5 31°; S2-N4-C5-N6 52°; O1-S2-C10-C11 -177°; S2 on C10 equatorial | 0.00
2: O1-S2-N4-C5 11°; S2-N4-C5-N6 -133°; O1-S2-C10-C11 69°; S2 on C10 equatorial | 0.64
3: O1-S2-N4-C5 -142°; S2-N4-C5-N6 132°; O1-S2-C10-C11 -48°; S2 on C10 equatorial | 0.67
4: O1-S2-N4-C5 -140°; S2-N4-C5-N6 131°; O1-S2-C10-C11 -172°; S2 on C10 equatorial | 0.89
5: O1-S2-N4-C5 9°; S2-N4-C5-N6 59°; O1-S2-C10-C11 70°; S2 on C10 equatorial | 0.93

## C=C[C@@H]1CCC[C@@H]2CCC[C@@H]21

1: C1-C2-C3-C4 -121°; C2 on C3 equatorial; C8 on C7 equatorial; C10 on C11 axial | 0.00
2: C1-C2-C3-C4 143°; C2 on C3 equatorial; C8 on C7 equatorial; C10 on C11 axial | 1.35
3: C1-C2-C3-C4 -123°; C2 on C3 axial; C8 on C7 axial; C10 on C11 equatorial | 2.93
4: C1-C2-C3-C4 -11°; C2 on C3 axial; C8 on C7 axial; C10 on C11 equatorial | 3.62
5: C1-C2-C3-C4 -119° | 5.46